Bond dissociation enthalpy by substituent, computed (isolated molecules, 298.15 K, machine-learned potential, ±0.5 kcal/mol):

substituent	molecule	product	bond dissociation enthalpy (kcal/mol)
tert-butyl	C=CCNS(=O)(=O)CC(C)(C)C	C=C[CH]NS(=O)(=O)CC(C)(C)C + [H]	79.8
phenyl	C=CCNS(=O)(=O)Cc1ccccc1	C=C[CH]NS(=O)(=O)Cc1ccccc1 + [H]	79.9
mercapto	C=CCNS(=O)(=O)CS	C=C[CH]NS(=O)(=O)CS + [H]	80.2
cyclopropyl	C=CCNS(=O)(=O)CC1CC1	C=C[CH]NS(=O)(=O)CC1CC1 + [H]	80.3
H	C=CCNS(C)(=O)=O	C=C[CH]NS(C)(=O)=O + [H]	80.3
isopropyl	C=CCNS(=O)(=O)CC(C)C	C=C[CH]NS(=O)(=O)CC(C)C + [H]	80.3
benzyl	C=CCNS(=O)(=O)CCc1ccccc1	C=C[CH]NS(=O)(=O)CCc1ccccc1 + [H]	80.4
hydroxymethyl	C=CCNS(=O)(=O)CCO	C=C[CH]NS(=O)(=O)CCO + [H]	80.4
methyl	C=CCNS(=O)(=O)CC	C=C[CH]NS(=O)(=O)CC + [H]	80.4
ethyl	C=CCNS(=O)(=O)CCC	C=C[CH]NS(=O)(=O)CCC + [H]	80.5
methylsulfonyl	C=CCNS(=O)(=O)CS(C)(=O)=O	C=C[CH]NS(=O)(=O)CS(C)(=O)=O + [H]	80.5
acetoxy	C=CCNS(=O)(=O)COC(C)=O	C=C[CH]NS(=O)(=O)COC(C)=O + [H]	80.5
methylthio	C=CCNS(=O)(=O)CSC	C=C[CH]NS(=O)(=O)CSC + [H]	80.5
amino	C=CCNS(=O)(=O)CN	C=C[CH]NS(=O)(=O)CN + [H]	80.6
ethynyl	C#CCS(=O)(=O)NCC=C	C#CCS(=O)(=O)N[CH]C=C + [H]	80.8
hydroxy	C=CCNS(=O)(=O)CO	C=C[CH]NS(=O)(=O)CO + [H]	80.8
methoxycarbonyl	C=CCNS(=O)(=O)CC(=O)OC	C=C[CH]NS(=O)(=O)CC(=O)OC + [H]	80.8
trifluoromethyl	C=CCNS(=O)(=O)CC(F)(F)F	C=C[CH]NS(=O)(=O)CC(F)(F)F + [H]	80.9
fluoro	C=CCNS(=O)(=O)CF	C=C[CH]NS(=O)(=O)CF + [H]	81.0
bromo	C=CCNS(=O)(=O)CBr	C=C[CH]NS(=O)(=O)CBr + [H]	81.0
acetamido	C=CCNS(=O)(=O)CNC(C)=O	C=C[CH]NS(=O)(=O)CNC(C)=O + [H]	81.0
vinyl	C=CCNS(=O)(=O)CC=C	C=C[CH]NS(=O)(=O)CC=C + [H]	81.0
chloro	C=CCNS(=O)(=O)CCl	C=C[CH]NS(=O)(=O)CCl + [H]	81.2
acetyl	C=CCNS(=O)(=O)CC(C)=O	C=C[CH]NS(=O)(=O)CC(C)=O + [H]	81.2
dimethylamino	C=CCNS(=O)(=O)CN(C)C	C=C[CH]NS(=O)(=O)CN(C)C + [H]	81.3
aminomethyl	C=CCNS(=O)(=O)CCN	C=C[CH]NS(=O)(=O)CCN + [H]	81.4
carbamoyl	C=CCNS(=O)(=O)CC(N)=O	C=C[CH]NS(=O)(=O)CC(N)=O + [H]	81.6
nitro	C=CCNS(=O)(=O)C[N+](=O)[O-]	C=C[CH]NS(=O)(=O)C[N+](=O)[O-] + [H]	81.7
methoxy	C=CCNS(=O)(=O)COC	C=C[CH]NS(=O)(=O)COC + [H]	82.6
formyl	C=CCNS(=O)(=O)CC=O	C=C[CH]NS(=O)(=O)CC=O + [H]	82.7
cyano	C=CCNS(=O)(=O)CC#N	C=C[CH]NS(=O)(=O)CC#N + [H]	82.8
carboxy	C=CCNS(=O)(=O)CC(=O)O	C=C[CH]NS(=O)(=O)CC(=O)O + [H]	84.0